Enthalpies of homolysis, calculated (gas phase, 298.15 K, ±0.5 kcal/mol)

CC(C)(C)c1ccc(F)nc1

| bond | radicals formed | enthalpy of homolysis (kcal/mol) |
| --- | --- | --- |
| C-C | [CH3] + C[C](C)c1ccc(F)nc1 | 76.4 |
| C-C | C[C](C)C + Fc1cc[c]cn1 | 100.3 |
| C-F | CC(C)(C)c1cc[c]nc1 + [F] | 126.1 |
| C-H | [CH2]C(C)(C)c1ccc(F)nc1 + [H] | 102.3 |
| C-H | CC(C)(C)c1[c]cc(F)nc1 + [H] | 111.6 |
| C-H | CC(C)(C)c1c[c]c(F)nc1 + [H] | 114.5 |
| C-H | CC(C)(C)c1[c]nc(F)cc1 + [H] | 106.9 |

C#CC1CC(NC(C)=O)C(=O)O1

| bond | radicals formed | enthalpy of homolysis (kcal/mol) |
| --- | --- | --- |
| C-C | [C]#C + CC(=O)NC1C[CH]OC1=O | 120.8 |
| C-N | C#CC1C[CH]C(=O)O1 + CC([NH])=O | 91.8 |
| C-N | C#CC1CC([NH])C(=O)O1 + C[C]=O | 96.9 |
| C-C | C#CC1CC(N[C]=O)C(=O)O1 + [CH3] | 89.8 |
| C-H | [C]#CC1CC(NC(C)=O)C(=O)O1 + [H] | 133.8 |
| C-H | C#C[C]1CC(NC(C)=O)C(=O)O1 + [H] | 86.8 |
| C-H | C#CC1[CH]C(NC(C)=O)C(=O)O1 + [H] | 102.0 |
| C-H | C#CC1C[C](NC(C)=O)C(=O)O1 + [H] | 84.8 |
| N-H | C#CC1CC([N]C(C)=O)C(=O)O1 + [H] | 108.1 |
| C-H | C#CC1CC(NC([CH2])=O)C(=O)O1 + [H] | 98.4 |